Computed reaction enthalpies from bond strengths (isolated molecules, 298.15 K, bond dissociation enthalpies in kJ/mol, ±2 kJ/mol)

N#CCC1C=COC=C1 + methane, C → CC1C=COC=C1 + acetonitrile, CC#N
Broken: C-C in N#CCC1C=COC=C1 242.7, C-H in methane, C 438.0
Formed: C-C in CC1C=COC=C1 268.8, C-H in acetonitrile, CC#N 403.1
ΔH = 680.7 - 671.9 = 8.8 kJ/mol